**Conformers (calculated, gas phase, atoms numbered as in the SMILES, hydrogens last, from a machine-learned potential, ±0.4 kJ/mol)**

OCn1nnnc1C#C[C@H]1CCC[C@@H]1F:

conformer	shape	ΔE (kJ/mol)
1	H16-O1-C2-N3 -70°; O1-C2-N3-N4 85°	0.00
2	H16-O1-C2-N3 -69°; O1-C2-N3-N4 84°	1.63
3	H16-O1-C2-N3 69°; O1-C2-N3-N4 -84°	2.36
4	H16-O1-C2-N3 -87°; O1-C2-N3-N4 -111°	3.66
5	H16-O1-C2-N3 74°; O1-C2-N3-N4 107°	5.69

C=C[C@]1(C)CN[C@@H]2OCO[C@@]21CNB(O)O:

conformer	shape	ΔE (kJ/mol)
1	C1-C2-C3-C4 3°; O10-C11-C12-N13 55°; C11-C12-N13-B14 106°; C12-N13-B14-O15 4°; N13-B14-O15-H32 178°	0.00
2	C1-C2-C3-C4 105°; O10-C11-C12-N13 55°; C11-C12-N13-B14 117°; C12-N13-B14-O15 -178°; N13-B14-O15-H32 0°	2.26
3	C1-C2-C3-C4 2°; O10-C11-C12-N13 -59°; C11-C12-N13-B14 -126°; C12-N13-B14-O15 -4°; N13-B14-O15-H32 -179°	6.05
4	C1-C2-C3-C4 4°; O10-C11-C12-N13 53°; C11-C12-N13-B14 -115°; C12-N13-B14-O15 172°; N13-B14-O15-H32 174°	16.51
5	C1-C2-C3-C4 102°; O10-C11-C12-N13 52°; C11-C12-N13-B14 -101°; C12-N13-B14-O15 -13°; N13-B14-O15-H32 178°	20.86

CC(=O)C=C=CCCC(=O)O:

conformer	shape	ΔE (kJ/mol)
1	C1-C2-C4-C5 7°; C5-C6-C7-C8 9°; C6-C7-C8-C9 -71°; C7-C8-C9-O10 -23°; C8-C9-O11-H21 178°	0.00
2	C1-C2-C4-C5 -1°; C5-C6-C7-C8 -114°; C6-C7-C8-C9 -65°; C7-C8-C9-O10 -9°; C8-C9-O11-H21 179°	5.17
3	C1-C2-C4-C5 0°; C5-C6-C7-C8 -113°; C6-C7-C8-C9 -66°; C7-C8-C9-O10 -7°; C8-C9-O11-H21 179°	5.23
4	C1-C2-C4-C5 0°; C5-C6-C7-C8 0°; C6-C7-C8-C9 179°; C7-C8-C9-O10 -4°; C8-C9-O11-H21 179°	5.92
5	C1-C2-C4-C5 0°; C5-C6-C7-C8 -119°; C6-C7-C8-C9 -177°; C7-C8-C9-O10 1°; C8-C9-O11-H21 -180°	8.29

CC(=O)Nc1ccc(CO)cn1:

conformer	shape	ΔE (kJ/mol)
1	C1-C2-N4-C5 178°; C2-N4-C5-C6 1°; C7-C8-C9-O10 -115°; C8-C9-O10-H21 53°	0.00
2	C1-C2-N4-C5 178°; C2-N4-C5-C6 1°; C7-C8-C9-O10 34°; C8-C9-O10-H21 -171°	2.67
3	C1-C2-N4-C5 1°; C2-N4-C5-C6 -179°; C7-C8-C9-O10 -53°; C8-C9-O10-H21 -59°	13.72
4	C1-C2-N4-C5 0°; C2-N4-C5-C6 -179°; C7-C8-C9-O10 109°; C8-C9-O10-H21 -53°	17.03
5	C1-C2-N4-C5 1°; C2-N4-C5-C6 175°; C7-C8-C9-O10 46°; C8-C9-O10-H21 -173°	17.42

COC(=O)[C@@]1(C(=O)N[C@H]2CCCCNC2)C[C@@H]2C[C@H](SC)C[C@H]2C1:

conformer	shape	ΔE (kJ/mol)
1	C1-O2-C3-O4 -3°; O2-C3-C5-C6 -82°; C3-C5-C6-O7 -131°; C5-C6-N8-C9 -178°; C6-N8-C9-C10 79°	0.00
2	C1-O2-C3-O4 1°; O2-C3-C5-C6 92°; C3-C5-C6-O7 -140°; C5-C6-N8-C9 172°; C6-N8-C9-C10 153°; hydrogen bond N8-H···O4 2.22 Å	6.48
3	C1-O2-C3-O4 -1°; O2-C3-C5-C6 177°; C3-C5-C6-O7 123°; C5-C6-N8-C9 165°; C6-N8-C9-C10 127°	7.96
4	C1-O2-C3-O4 -1°; O2-C3-C5-C6 172°; C3-C5-C6-O7 -166°; C5-C6-N8-C9 178°; C6-N8-C9-C10 158°; hydrogen bond N8-H···O4 1.88 Å	12.41
5	C1-O2-C3-O4 1°; O2-C3-C5-C6 92°; C3-C5-C6-O7 -138°; C5-C6-N8-C9 175°; C6-N8-C9-C10 78°; hydrogen bond N8-H···O4 2.23 Å	14.33

O=[N+]([O-])[C@]12CN[C@H](Cl)C[C@]1(C(F)(F)F)Nc1[nH]nnc12:

conformer	shape	ΔE (kJ/mol)
1	O1-N2-C4-C5 139°; C9-C10-C11-F12 58°; N2 on C4 axial; C20 on C4 equatorial; Cl8 on C7 equatorial; C11 on C10 axial; N15 on C10 equatorial	0.00
2	O1-N2-C4-C5 147°; C9-C10-C11-F12 -68°; N2 on C4 axial; C20 on C4 equatorial; Cl8 on C7 equatorial; C11 on C10 axial; N15 on C10 equatorial	7.09
3	O1-N2-C4-C5 -36°; C9-C10-C11-F12 174°	10.97
4	O1-N2-C4-C5 -37°; C9-C10-C11-F12 -73°	15.78